Reaction energies (calculated, gas phase, 298.15 K, machine-learned potential, ±0.02 eV)

reaction: ΔH (eV)
COc1cncc(F)c1 + ClCl (chlorine) ⇌ COc1cc(F)cnc1Cl + Cl (hydrogen chloride): -1.247
COc1cncc(F)c1 + O[N+](=O)[O-] (nitric acid) ⇌ COc1cncc(F)c1[N+](=O)[O-] + O (water): -0.809
OCC1CCC1 (hydroxymethylcyclobutane) ⇌ O=CC1CCC1 (formylcyclobutane) + [H][H] (hydrogen): 0.732
OCC1CCC1 (hydroxymethylcyclobutane) + [H][H] (hydrogen) ⇌ CCC(C)CO: -1.521
N#Cc1cocc1O + C (methane) ⇌ C#N (hydrogen cyanide) + Cc1cocc1O: 0.360
N#Cc1cocc1O + O[N+](=O)[O-] (nitric acid) ⇌ N#Cc1c(O)coc1[N+](=O)[O-] + O (water): -0.893
CN=C(CF)OC + C (methane) ⇌ CCF + CN=COC: 0.039
CN=C(CF)OC + ClCl (chlorine) ⇌ CN=C(OC)C(F)Cl + Cl (hydrogen chloride): -1.240
C#CC=CCC(C)(C)C + ClCl (chlorine) ⇌ C#CC=CCC(C)(C)CCl + Cl (hydrogen chloride): -1.246
C#CC=CCC(C)(C)C + [H][H] (hydrogen) ⇌ C#CCCCC(C)(C)C: -1.089
COC(O)CC#N + C (methane) ⇌ C#N (hydrogen cyanide) + CCC(O)OC: 0.383
COC(O)CC#N + C (methane) ⇌ CC#N (acetonitrile) + COC(C)O: 0.030
CC1CCNCO1 + ClCl (chlorine) ⇌ CC1(Cl)CCNCO1 + Cl (hydrogen chloride): -1.535
CC1CCNCO1 + ClCl (chlorine) ⇌ ClCC1CCNCO1 + Cl (hydrogen chloride): -1.203
N#CCC=CC(N)=O + BrBr (bromine) ⇌ N#CCC(Br)C(Br)C(N)=O: -1.061
N#CCC=CC(N)=O + ClCl (chlorine) ⇌ N#CC(Cl)C=CC(N)=O + Cl (hydrogen chloride): -0.954